**Enthalpies of isomers (calculated, isolated molecules, 298.15 K)**

**C5H6N2O4S (±2 kJ/mol)**

isomer                                     enthalpy above the lowest of these (kJ/mol)
C=C[C@@H](S/C=C\[N+](=O)[O-])[N+](=O)[O-]  640.9
CS(=O)(=O)c1ccc([N+](=O)[O-])[nH]1         311.1
CS(=O)(=O)c1cc(C(N)=O)no1                  140.9
CS(=O)(=O)c1cc(C(=O)O)[nH]n1               29.0
CS(=O)(=O)c1[nH]ncc1C(=O)O                 27.7
COC(=O)Oc1nc(CO)ns1                        0.0

**C12H13ClS (±1 kJ/mol)**

isomer                       enthalpy above the lowest of these (kJ/mol)
Clc1ccccc1/C=C\[C@@H]1CCCS1  3.8
Clc1ccccc1/C=C/[C@@H]1CCCS1  0.0

**C8H9NO4 (±2 kJ/mol)**

isomer                           enthalpy above the lowest of these (kJ/mol)
O=[N+]([O-])C[C@@H](O)Oc1ccccc1  51.1
CC(O)(O)c1ccc([N+](=O)[O-])cc1   0.0

**C7H8FN (±1.7 kJ/mol)**

isomer                     enthalpy above the lowest of these (kJ/mol)
CC#C/N=C/C=C/CF            270.8
C#CCC[C@@H](C#N)CF         191.8
N#CC/C(=C\F)C1CC1          163.1
N#C[C@@H]1C[C@@H]1/C=C/CF  162.2
N#CC[C@@H]1C[C@H]1/C=C\F   161.0
N#C/C=C(/CF)C1CC1          157.8
N#C/C=C\[C@@H]1C[C@H]1CF   150.5
C[C@@H](F)c1ccncc1         0.0

**C11H15NO2 (±3 kJ/mol)**

isomer                 enthalpy above the lowest of these (kJ/mol)
CCc1cccc(C(=O)NCCO)c1  0.6
O=C(CCO)NCCc1ccccc1    0.0

**C13H23NO2S (±1.1 kJ/mol)**

isomer                                           enthalpy above the lowest of these (kJ/mol)
C=CC[C@@H](SC)[C@H]1[C@@H](C)CNC[C@H]1C(=O)OC    29.2
C=CC[C@@H](SC)[C@@H]1[C@@H](C(=O)OC)CNC[C@@H]1C  10.5
C=CC[C@@H](SC)[C@@H]1[C@H](C)CNC[C@H]1C(=O)OC    5.7
C=CC[C@@H](SC)[C@@H]1[C@@H](C)CNC[C@H]1C(=O)OC   0.0

**C9H14N2O3 (±3 kJ/mol)**

isomer                                    enthalpy above the lowest of these (kJ/mol)
C=C[C@H](C[C@H](C=C)NC(C)=O)[N+](=O)[O-]  350.1
C=C[C@@H](N/C=C\NC(C)=O)C(=O)OC           104.4
C=C[C@@H](NC(C)=O)O/C=C\NC(C)=O           81.2
C=C[C@@H](N/C=C\OC(C)=O)NC(C)=O           78.3
C=C[C@@H](N/C=C\NC(C)=O)OC(C)=O           67.4
C=C[C@@H](N/C=C\C(=O)OC)NC(C)=O           64.4
C=C[C@@H](N/C=C\CC(=O)O)NC(C)=O           46.7
CC(=O)NC/C=C\C(=O)CNC(C)=O                0.0

**C9H9FO (±0.9 kJ/mol)**

isomer              enthalpy above the lowest of these (kJ/mol)
FC/C=C\C=C/c1ccco1  15.8
FC/C=C/C=C\c1ccco1  7.2
FC/C=C\C=C\c1ccco1  6.5
FC/C=C/C=C/c1ccco1  0.0